Heats of reaction (computed, isolated molecules, 298.15 K, ±1 kcal/mol):

reaction: reaction enthalpy (kcal/mol)
CC(=O)OC1CCCC1Cc1ccccc1 + nitric acid, O[N+](=O)[O-] = CC(=O)OC1CCCC1Cc1ccccc1[N+](=O)[O-] + water, O: -28.4
CC(=O)OC1CCCC1Cc1ccccc1 + chlorine, ClCl = CC(=O)OC1CCCC1(Cl)Cc1ccccc1 + hydrogen chloride, Cl: -32.0
CC(=O)OC1CCCC1Cc1ccccc1 + methane, C = CC(=O)OC1CCCC1C + toluene, Cc1ccccc1: 3.6
CC(=O)OC1CCCC1Cc1ccccc1 + nitric acid, O[N+](=O)[O-] = CC(=O)OC1CCCC1Cc1ccc([N+](=O)[O-])cc1 + water, O: -31.4
N#CC12NCCC1Cc1nnccc12 + methane, C = hydrogen cyanide, C#N + CC12NCCC1Cc1nnccc12: 4.1
N#CC12NCCC1Cc1nnccc12 + chlorine, ClCl = N#CC12NCCC1Cc1nncc(Cl)c12 + hydrogen chloride, Cl: -28.9
N#CC12NCCC1Cc1nnccc12 + chlorine, ClCl = N#CC12NCCC1(Cl)Cc1nnccc12 + hydrogen chloride, Cl: -29.0
N#CC12NCCC1Cc1nnccc12 + chlorine, ClCl = N#CC12NCCC1C(Cl)c1nnccc12 + hydrogen chloride, Cl: -26.0
CN(C)c1ccc2ccc(S(C)(=O)=O)cc2n1 + nitric acid, O[N+](=O)[O-] = CN(C)c1ccc2ccc(S(C)(=O)=O)c([N+](=O)[O-])c2n1 + water, O: -22.5
CN(C)c1ccc2ccc(S(C)(=O)=O)cc2n1 + chlorine, ClCl = CN(C)c1cc(Cl)c2ccc(S(C)(=O)=O)cc2n1 + hydrogen chloride, Cl: -29.2
CN(C)c1ccc2ccc(S(C)(=O)=O)cc2n1 + chlorine, ClCl = CN(C)c1ccc2ccc(S(=O)(=O)CCl)cc2n1 + hydrogen chloride, Cl: -23.2
CN(C)c1ccc2ccc(S(C)(=O)=O)cc2n1 + nitric acid, O[N+](=O)[O-] = CN(C)c1ccc2cc([N+](=O)[O-])c(S(C)(=O)=O)cc2n1 + water, O: -24.0
CC(=O)Nc1cc(CN)nc(-c2ccccc2)c1 + chlorine, ClCl = CC(=O)Nc1cc(-c2ccccc2)nc(C(N)Cl)c1 + hydrogen chloride, Cl: -34.6
CC(=O)Nc1cc(CN)nc(-c2ccccc2)c1 + nitric acid, O[N+](=O)[O-] = CC(=O)Nc1cc(CN)nc(-c2ccccc2[N+](=O)[O-])c1 + water, O: -26.6
CC(=O)Nc1cc(CN)nc(-c2ccccc2)c1 + chlorine, ClCl = NCc1cc(NC(=O)CCl)cc(-c2ccccc2)n1 + hydrogen chloride, Cl: -26.5
CC(=O)Nc1cc(CN)nc(-c2ccccc2)c1 + nitric acid, O[N+](=O)[O-] = CC(=O)Nc1cc(CN)nc(-c2ccc([N+](=O)[O-])cc2)c1 + water, O: -31.3